**Vibrations (computed, isolated molecules, harmonic)**

**O=C(Nc1ccccn1)[C@H]1CS[C@@H]2CCC[C@H]2C1, C14H18N2OS**

Vibrational wavenumbers, cm⁻¹: 8, 39, 46, 67, 73, 130, 152, 163, 181, 210, 253, 306, 315, 326, 357, 360, 415, 416, 479, 529, 543, 605, 619, 626, 636, 710, 758, 762, 770, 794, 804, 834, 848, 857, 885, 906, 910, 917, 955, 972, 984, 1001, 1014, 1017, 1025, 1032, 1068, 1079, 1096, 1117, 1120, 1141, 1150, 1166, 1171, 1177, 1220, 1260, 1264, 1266, 1275, 1278, 1292, 1307, 1311, 1325, 1329, 1335, 1345, 1352, 1368, 1395, 1409, 1469, 1471, 1492, 1493, 1497, 1501, 1521, 1556, 1629, 1645, 1747, 2999, 3012, 3029, 3038, 3042, 3049, 3051, 3069, 3079, 3094, 3106, 3108, 3123, 3180, 3196, 3218, 3257, 3620
Zero-point energy: 8.277 eV
Entropy at 298.15 K (vibrations below 60 cm^-1 counted as 60): 536.9 J/(mol K)
Rotational constants (GHz): 1.180, 0.146, 0.141

**O=C(Nc1ccccn1)[C@H]1CS[C@@H]2CCC[C@@H]2C1, C14H18N2OS**

Vibrational wavenumbers, cm⁻¹: 7, 39, 45, 67, 86, 128, 154, 167, 180, 213, 255, 280, 290, 340, 360, 369, 416, 439, 529, 570, 595, 611, 625, 634, 640, 715, 735, 758, 784, 795, 798, 836, 846, 851, 860, 886, 907, 910, 926, 969, 984, 1000, 1012, 1016, 1017, 1042, 1063, 1068, 1076, 1097, 1120, 1133, 1158, 1166, 1170, 1198, 1219, 1242, 1257, 1266, 1274, 1283, 1302, 1307, 1312, 1318, 1332, 1335, 1342, 1363, 1372, 1390, 1405, 1470, 1471, 1490, 1493, 1495, 1496, 1517, 1556, 1629, 1645, 1746, 3003, 3029, 3044, 3048, 3054, 3060, 3064, 3073, 3077, 3094, 3102, 3111, 3122, 3179, 3195, 3217, 3257, 3619
Zero-point energy: 8.282 eV
Entropy at 298.15 K (vibrations below 60 cm^-1 counted as 60): 534.0 J/(mol K)
Rotational constants (GHz): 1.171, 0.153, 0.148